## Geometry and vibrations, computed (isolated molecules, Å, at the energy minimum)

### C=C(/C=C\N(C)C)CC#N, C8H12N2

22
C=C(/C=C\N(C)C)CC#N
C -0.1887 1.4518 0.9830
H -1.4108 -0.5759 -0.1691
C -2.2149 -0.4430 -2.0928
C 1.2703 -0.7274 -0.5725
H 0.4585 -0.9642 3.2067
C 1.1917 -0.5199 0.7543
H -1.2002 -1.9980 -1.1541
N 0.1483 0.1092 1.4422
C 0.2216 -0.4625 -1.5704
N -3.0305 -0.0703 -2.8226
H -0.6128 0.4287 3.3536
H -0.3006 1.4738 -0.0969
H 0.5875 2.1750 1.2615
H -1.1292 1.7593 1.4375
C 0.2986 0.0623 2.8858
C 0.4987 0.0377 -2.7786
H 2.1969 -1.1472 -0.9398
H -0.2741 0.1990 -3.5167
H 1.5129 0.3035 -3.0412
H 2.0136 -0.8635 1.3751
H 1.1375 0.6785 3.2354
C -1.1743 -0.9069 -1.1804

Frequencies (harmonic, cm-1): 38, 65, 80, 155, 159, 196, 209, 257, 282, 307, 363, 389, 416, 447, 547, 562, 685, 736, 785, 830, 883, 929, 945, 958, 971, 987, 1070, 1080, 1127, 1178, 1210, 1243, 1265, 1279, 1358, 1371, 1421, 1449, 1460, 1476, 1485, 1499, 1507, 1511, 1526, 1657, 1703, 2298, 2974, 2985, 3055, 3091, 3092, 3096, 3132, 3140, 3150, 3151, 3186, 3244
Zero-point energy: 116.7 kcal/mol
Entropy at 298.15 K (vibrations below 60 cm^-1 counted as 60): 436.9 J/(mol K)
Rotational constants (GHz): 2.222, 0.790, 0.668

### C#CC/C(=N/CC(C)C)OC, C9H15NO

26
C#CC/C(=N/CC(C)C)OC
H 2.6326 1.7240 1.8398
O 0.9219 1.5127 0.6760
C 1.7320 2.2740 1.5670
C -1.0073 -0.7239 -3.3773
H 1.1832 2.5607 2.4616
H 0.8273 0.0501 -1.4633
H -1.5081 -1.4818 -3.9792
C -0.1987 -0.0921 -1.1046
H -1.8488 2.3089 4.5377
H 0.0223 -0.9860 2.6792
N -0.1924 -0.4487 0.3081
H 2.0140 3.1641 1.0148
H 1.3909 0.0800 2.9858
H 0.8658 -2.3933 -2.2616
C 0.3632 0.3534 1.1110
C -1.2071 1.6681 3.9859
H -0.6540 -3.2830 -2.3639
H -0.7112 0.8648 -1.2421
H -0.0210 -2.7934 -0.7863
C -0.4881 0.9298 3.3621
H -1.8847 -1.3105 -1.5116
C 0.3757 0.0376 2.5883
H -0.0197 -0.5548 -3.8118
C -0.8830 -1.1727 -1.9280
C -0.1314 -2.4919 -1.8261
H -1.5736 0.2041 -3.4615

Frequencies (harmonic, cm-1): 25, 53, 78, 103, 111, 135, 201, 222, 233, 252, 276, 304, 316, 348, 405, 418, 423, 517, 601, 650, 660, 731, 818, 853, 900, 930, 939, 956, 974, 987, 1077, 1118, 1154, 1171, 1181, 1187, 1212, 1231, 1275, 1298, 1328, 1346, 1375, 1400, 1406, 1419, 1469, 1474, 1487, 1496, 1498, 1509, 1514, 1520, 1520, 1740, 2178, 2996, 3023, 3025, 3031, 3041, 3046, 3060, 3094, 3099, 3109, 3123, 3125, 3131, 3161, 3463
Zero-point energy: 140.9 kcal/mol
Entropy at 298.15 K (vibrations below 60 cm^-1 counted as 60): 476.7 J/(mol K)
Rotational constants (GHz): 2.078, 0.489, 0.451

### C#CC/C(=N\CC(C)C)OC, C9H15NO

26
C#CC/C(=N\CC(C)C)OC
H -0.1675 0.7071 1.4512
C -0.2101 0.8186 -0.6695
H -0.6399 -4.2735 -1.1138
H 2.2946 -0.1424 -1.6643
C -0.7471 -3.1974 -1.0307
C -0.4747 2.7489 0.8843
C 2.9045 -0.0626 1.4777
H -2.4017 -0.1211 0.6907
H 2.7330 -1.7881 -1.2191
H -2.5666 1.2106 1.8450
C 2.1374 -0.9272 -0.9245
H -0.9940 3.3267 0.1168
H -1.2450 -2.9280 -0.1019
C -2.2124 0.9382 0.8507
O 0.5818 -2.6812 -1.0496
H -1.3231 -2.7995 -1.8630
C 0.6779 -1.3405 -0.9299
C -0.7330 1.2605 0.6960
H -2.7990 1.5006 0.1206
H -0.8096 1.3062 -1.4434
C 2.5678 -0.4529 0.3890
H 3.2064 0.2759 2.4373
H 0.5890 2.9796 0.8201
H -0.8379 3.0868 1.8546
N -0.3512 -0.6143 -0.8423
H 0.8206 1.1687 -0.7822

Frequencies (harmonic, cm-1): 36, 46, 67, 93, 114, 189, 212, 220, 238, 243, 277, 321, 329, 362, 413, 422, 468, 492, 598, 648, 655, 728, 840, 849, 912, 932, 937, 968, 969, 987, 1066, 1112, 1163, 1182, 1186, 1206, 1211, 1228, 1278, 1298, 1334, 1362, 1376, 1391, 1406, 1420, 1474, 1480, 1490, 1495, 1496, 1508, 1508, 1512, 1519, 1741, 2181, 3008, 3024, 3026, 3032, 3055, 3056, 3068, 3095, 3100, 3110, 3124, 3128, 3134, 3169, 3465
Zero-point energy: 141.2 kcal/mol
Entropy at 298.15 K (vibrations below 60 cm^-1 counted as 60): 473.4 J/(mol K)
Rotational constants (GHz): 1.270, 0.800, 0.558

### methylcyclohexane (CC1CCCCC1), C7H14

21
CC1CCCCC1
H -0.9011 -2.3553 1.1135
H 0.8382 2.1141 -0.1677
H -1.2433 -1.4881 -1.2007
H -0.0261 -0.8063 2.8663
C -0.8091 -1.2874 0.9098
H 1.0028 0.1546 -2.5722
C 0.2436 -0.6624 1.8189
H 0.1524 1.6994 -2.5763
H -1.2632 0.9240 -0.6773
H -1.7826 -0.8382 1.1290
C 0.0521 0.6394 -2.3416
H 0.4649 -1.5690 -0.8014
C -0.3059 0.4283 -0.8787
H 1.7146 0.5924 -0.1856
C 0.7434 1.0463 0.0421
H 1.1964 1.2507 2.1441
C 0.4155 0.8217 1.5144
C -0.4724 -1.0554 -0.5591
H 1.1993 -1.1726 1.6637
H -0.7069 0.2163 -3.0001
H -0.5126 1.3475 1.7588

Frequencies (harmonic, cm-1): 154, 222, 243, 305, 328, 406, 438, 446, 541, 785, 797, 859, 867, 889, 924, 983, 989, 994, 1055, 1077, 1101, 1123, 1141, 1196, 1235, 1282, 1294, 1297, 1340, 1340, 1374, 1385, 1388, 1389, 1406, 1412, 1484, 1490, 1492, 1496, 1504, 1506, 1510, 2993, 3002, 3010, 3015, 3018, 3021, 3025, 3060, 3063, 3072, 3072, 3078, 3098, 3106
Zero-point energy: 124.5 kcal/mol
Entropy at 298.15 K (vibrations below 60 cm^-1 counted as 60): 340.3 J/(mol K)
Rotational constants (GHz): 4.253, 2.210, 1.607

### CC(C)(C)[C@H]1CSCCS[C@]1(F)CCS(=O)(=O)c1nnsn1, C12H20FN3O2S4

42
CC(C)(C)[C@H]1CSCCS[C@]1(F)CCS(=O)(=O)c1nnsn1
S -0.6492 2.4935 -3.1782
H -2.7889 0.0730 1.4053
C 0.0221 0.9874 -2.5462
N -4.0826 1.8007 -1.5227
H -1.9229 -0.0681 -0.1153
N -3.0278 1.5349 -2.2247
C 0.8402 -0.1948 -0.4480
C -0.7155 -0.3795 1.6957
S -3.9615 3.3445 -0.9357
H -0.4980 1.3153 3.0509
H 1.9583 -2.6642 -1.4877
C 2.8461 -2.1632 -1.1072
C 3.2647 -2.7345 0.2312
C 0.3972 1.1331 -1.0806
S 2.5420 -0.3835 -1.1070
H -0.7338 0.2218 -2.7135
H 0.9768 0.8854 1.3377
H -1.7374 0.1511 3.5215
H -1.7413 1.3835 0.8999
H 1.6028 -0.9348 2.8940
C -0.7387 0.2517 3.0948
H -1.0590 -2.3806 0.8853
C -2.1748 2.6025 -2.2416
H 2.7689 -0.5475 1.6524
F 0.0572 -1.2267 -0.9510
C -1.0833 -1.8592 1.8384
H -0.4405 1.5400 -0.5242
H 0.8839 0.7794 -3.1810
H 3.5462 -3.7820 0.1105
S 1.9356 -2.7551 1.4426
H -0.0445 -0.2272 3.7834
H -0.4220 -2.3801 2.5295
C 1.7867 -0.9849 1.8237
O 0.1652 3.5922 -2.7722
O -1.0220 2.3079 -4.5429
C 0.7198 -0.1541 1.0945
C -1.8446 0.2960 0.9072
H 3.6470 -2.2808 -1.8399
N -2.5181 3.6843 -1.5795
H -2.0930 -1.9274 2.2468
H 4.1245 -2.1985 0.6341
H 1.2144 1.8486 -0.9801

Frequencies (harmonic, cm-1): 11, 20, 45, 50, 59, 64, 102, 135, 149, 153, 163, 168, 215, 218, 229, 237, 266, 278, 287, 292, 302, 317, 334, 345, 350, 375, 392, 402, 408, 422, 438, 461, 486, 503, 541, 554, 561, 628, 643, 666, 683, 701, 726, 737, 760, 797, 808, 823, 842, 864, 871, 875, 925, 946, 952, 959, 964, 988, 1013, 1037, 1040, 1042, 1059, 1085, 1108, 1136, 1157, 1172, 1177, 1196, 1202, 1220, 1237, 1250, 1263, 1279, 1282, 1294, 1310, 1322, 1331, 1340, 1377, 1386, 1401, 1407, 1411, 1434, 1436, 1453, 1456, 1458, 1461, 1487, 1488, 1497, 1504, 1517, 1525, 1534, 2989, 3022, 3029, 3038, 3042, 3051, 3073, 3076, 3078, 3089, 3097, 3101, 3105, 3114, 3123, 3130, 3133, 3140, 3146, 3163
Zero-point energy: 205.9 kcal/mol
Entropy at 298.15 K (vibrations below 60 cm^-1 counted as 60): 659.7 J/(mol K)
Rotational constants (GHz): 0.357, 0.139, 0.111

### O=C(O)OCCl, C2H3ClO3

9
O=C(O)OCCl
Cl -2.0349 -0.5471 -1.2304
O 0.5237 -1.1783 0.8875
H -1.4056 0.1455 0.9140
O 2.1435 -0.0885 -0.2432
O 0.1259 0.6727 -0.3583
C 0.8933 -0.2954 0.1678
H -1.6740 1.5312 -0.2120
C -1.2459 0.5473 -0.0793
H 2.6739 -0.7874 0.1538

Frequencies (harmonic, cm-1): 79, 98, 323, 375, 553, 561, 674, 760, 805, 905, 1031, 1126, 1219, 1305, 1368, 1431, 1491, 1838, 3130, 3213, 3817
Zero-point energy: 37.3 kcal/mol
Entropy at 298.15 K (vibrations below 60 cm^-1 counted as 60): 331.9 J/(mol K)
Rotational constants (GHz): 6.958, 1.638, 1.544